# Reaction thermochemistry, computed (gas phase, 298.15 K, ±2 kJ/mol)

| reaction | type | reaction enthalpy (kJ/mol) |
| --- | --- | --- |
| C=CCC(C)=C=O + hydrogen chloride, Cl = CC(=C=O)CCCCl | addition of hydrogen chloride to the C=C bond | -64 |
| C=CCC(C)=C=O + hydrogen chloride, Cl = CC(=C=O)CC(C)Cl | addition of hydrogen chloride to the C=C bond | -74 |
| C=CCC(C)=C=O + water, O = CC(=C=O)CC(C)O | addition of water to the C=C bond | -57 |
| C=CCC(C)=C=O + methane, C = 1-butene, C=CCC + CC=C=O | exchange of groups with methane | 15 |
| C=CCC(C)=C=O + water, O = CC(=C=O)CCCO | addition of water to the C=C bond | -34 |
| C=CCC(C)=C=O + chlorine, ClCl = C=CCC(=C=O)CCl + hydrogen chloride, Cl | chlorination of a saturated carbon | -121 |
| C=CCC(C)=C=O + bromine, BrBr = CC(=C=O)CC(Br)CBr | addition of bromine to the C=C bond | -123 |
| C=CCC(C)=C=O + hydrogen bromide, Br = CC(=C=O)CCCBr | addition of hydrogen bromide to the C=C bond | -73 |
| O=COCCC1CC1 + methane, C = ethylcyclopropane, CCC1CC1 + methyl formate, COC=O | exchange of groups with methane | 22 |
| O=COCCC1CC1 + chlorine, ClCl = O=COCC(Cl)C1CC1 + hydrogen chloride, Cl | chlorination of a saturated carbon | -127 |
| O=COCCC1CC1 + hydrogen, [H][H] = CCCCCOC=O | opening of the three-membered ring with hydrogen | -151 |
| O=COCCC1CC1 + methane, C = methylcyclopropane, CC1CC1 + CCOC=O | exchange of groups with methane | 11 |
| O=COCCC1CC1 + hydrogen peroxide, OO = O=C(O)OCCC1CC1 + water, O | oxidation of the C(=O)-H group with hydrogen peroxide | -341 |
| O=COCCC1CC1 + water, O = formic acid, O=CO + (2-hydroxyethyl)cyclopropane, OCCC1CC1 | hydrolysis of the C(=O)-O bond | 18 |
| O=COCCC1CC1 + hydrogen, [H][H] = CC(C)CCOC=O | opening of the three-membered ring with hydrogen | -157 |
| O=COCCC1CC1 + chlorine, ClCl = O=COC(Cl)CC1CC1 + hydrogen chloride, Cl | chlorination of a saturated carbon | -128 |